# Reaction energies, computed (gas phase, 298.15 K, from a machine-learned potential, ±0.8 kcal/mol)

reaction: type | reaction enthalpy (kcal/mol) | ΔG (kcal/mol)
- CC(=O)c1ccc(C(F)(F)F)nc1 + O[N+](=O)[O-] (nitric acid) ⇌ CC(=O)c1ccc(C(F)(F)F)nc1[N+](=O)[O-] + O (water): nitration of the aromatic ring with nitric acid | -21.6 | -20.1
- CC(=O)c1ccc(C(F)(F)F)nc1 + ClCl (chlorine) ⇌ CC(=O)c1ccc(C(F)(F)F)nc1Cl + Cl (hydrogen chloride): chlorination of the aromatic ring | -26.0 | -25.2